# Calculated reaction enthalpies from bond strengths (isolated molecules, 298.15 K, bond dissociation enthalpies in kcal/mol, ±0.5 kcal/mol)

Cc1ccc(C2CS2)cc1 + ClCl -> Clc1ccc(C2CS2)cc1 + CCl
Broken: C-C in Cc1ccc(C2CS2)cc1 103.5, Cl-Cl in ClCl 57.8
Formed: C-Cl in Clc1ccc(C2CS2)cc1 97.1, C-Cl in CCl 83.6
ΔH = 161.3 - 180.7 = -19.4 kcal/mol

CC(=O)Nc1cn[nH]c1 + CCl -> C + CC(=O)Nc1c[nH]nc1Cl
Broken: H-C in CC(=O)Nc1cn[nH]c1 117.6, C-Cl in CCl 83.6
Formed: H-C in C 104.7, C-Cl in CC(=O)Nc1c[nH]nc1Cl 101.4
ΔH = 201.2 - 206.1 = -4.9 kcal/mol

C=CCCOCOCc1ccc(N)cc1 + C -> C=CCC + COCOCc1ccc(N)cc1
Broken: C-C in C=CCCOCOCc1ccc(N)cc1 74.1, C-H in C 104.7
Formed: C-C in C=CCC 75.0, C-H in COCOCc1ccc(N)cc1 97.9
ΔH = 178.8 - 172.9 = 5.9 kcal/mol

N#CC(N)Cc1ccc(C(F)(F)F)cc1 + F -> NF + N#CCCc1ccc(C(F)(F)F)cc1
Broken: N-C in N#CC(N)Cc1ccc(C(F)(F)F)cc1 79.6, F-H in F 136.3
Formed: N-F in NF 69.7, C-H in N#CCCc1ccc(C(F)(F)F)cc1 93.6
ΔH = 215.9 - 163.3 = 52.6 kcal/mol

CSCC(F)c1ccccc1 + C -> CCC(F)c1ccccc1 + CS
Broken: C-S in CSCC(F)c1ccccc1 74.9, C-H in C 104.7
Formed: C-C in CCC(F)c1ccccc1 91.6, S-H in CS 86.1
ΔH = 179.6 - 177.7 = 1.9 kcal/mol